**Computed conformers (gas phase, atoms numbered as in the SMILES, hydrogens last, from a machine-learned potential, ±0.4 kJ/mol)**

**FC(F)(F)c1c[nH]c2cc(C3CC3)ccc12**

| conformer | shape | energy above the lowest (kJ/mol) |
| --- | --- | --- |
| 1 | F1-C2-C5-C6 -120°; C9-C10-C11-C12 145° | 0.0 |
| 2 | F1-C2-C5-C6 121°; C9-C10-C11-C12 36° | 1.1 |

**Fc1c[nH]c2cc(C3CC3)ccc12**

| conformer | shape | energy above the lowest (kJ/mol) |
| --- | --- | --- |
| 1 | C6-C7-C8-C9 145° | 0.0 |
| 2 | C6-C7-C8-C9 35° | 1.1 |
| 3 | C6-C7-C8-C9 -36° | 2.8 |